Isomers of C4H7NO4, calculated (gas phase, 298.15 K, ±0.4 kcal/mol)

isomer: relative enthalpy (kcal/mol)
- CC(=O)CN(O)C(=O)O: 57.7
- O=CN(CCO)C(=O)O: 19.8
- COC(=O)N(C)C(=O)O: 12.0
- CC(=O)N(CO)C(=O)O: 11.6
- CCN(C(=O)O)C(=O)O: 0.0